# Bonds broken and formed (calculated, gas phase, 298.15 K, bond dissociation enthalpies in kcal/mol, ±0.5 kcal/mol)

CC(=O)NC(O)C(C)O + N (ammonia) -> NO (hydroxylamine) + CCC(O)NC(C)=O: ΔH 42.7 kcal/mol
  broken: O-C in CC(=O)NC(O)C(C)O 99.0, N-H in N (ammonia) 107.2
  formed: O-N in NO (hydroxylamine) 63.6, C-H in CCC(O)NC(C)=O 99.9